# Enthalpies of isomers of C14H13N3O (calculated, gas phase, 298.15 K, ±3 kJ/mol)

isomer                            ΔH relative to the lowest isomer listed (kJ/mol)
O=C(Cc1ccncn1)[C@@H]1CCc2cccnc21  0
CC(=O)/C(=C/c1ccccc1N)c1cncnc1    39
C(=C\c1ncccn1)/c1cnc2c(c1)CCOC2   71
c1ccc2nc(CCCc3cnno3)ccc2c1        119
NNc1ccc2[nH]cc(Oc3ccccc3)c2c1     121